# Computed effects of one substituent (gas phase, 298.15 K, ±2 kJ/mol)

## Bond dissociation enthalpy

substituent	molecule	product	bond dissociation enthalpy (kJ/mol)
acetamido	CC(=O)NCNC(=O)NCN(C)C	CC(=O)NCNC(=O)[N]CN(C)C + [H]	440.8
fluoro	CN(C)CNC(=O)NCF	CN(C)C[N]C(=O)NCF + [H]	442.7
methyl	CCNC(=O)NCN(C)C	CCNC(=O)[N]CN(C)C + [H]	438.1
isopropyl	CC(C)CNC(=O)NCN(C)C	CC(C)CNC(=O)[N]CN(C)C + [H]	438.9
carbamoyl	CN(C)CNC(=O)NCC(N)=O	CN(C)C[N]C(=O)NCC(N)=O + [H]	444.9
vinyl	C=CCNC(=O)NCN(C)C	C=CCNC(=O)[N]CN(C)C + [H]	437.9
cyano	CN(C)CNC(=O)NCC#N	CN(C)C[N]C(=O)NCC#N + [H]	448.5
aminomethyl	CN(C)CNC(=O)NCCN	CN(C)C[N]C(=O)NCCN + [H]	436.8

substituent	molecule	product	bond dissociation enthalpy (kJ/mol)
isopropyl	COC(=O)C(C)(C)CC(C)C	COC(=O)C(C)(C)[CH]C(C)C + [H]	415.2
carboxy	COC(=O)C(C)(C)CC(=O)O	COC(=O)C(C)(C)[CH]C(=O)O + [H]	400.3
ethyl	CCCC(C)(C)C(=O)OC	CC[CH]C(C)(C)C(=O)OC + [H]	418.7
acetamido	COC(=O)C(C)(C)CNC(C)=O	COC(=O)C(C)(C)[CH]NC(C)=O + [H]	395.3
acetyl	COC(=O)C(C)(C)CC(C)=O	COC(=O)C(C)(C)[CH]C(C)=O + [H]	391.7
methylsulfonyl	COC(=O)C(C)(C)CS(C)(=O)=O	COC(=O)C(C)(C)[CH]S(C)(=O)=O + [H]	419.1
carbamoyl	COC(=O)C(C)(C)CC(N)=O	COC(=O)C(C)(C)[CH]C(N)=O + [H]	405.8
amino	COC(=O)C(C)(C)CN	COC(=O)C(C)(C)[CH]N + [H]	386.3

## Proton affinity

substituent	molecule	product	proton affinity (kJ/mol)
cyano	CN(CC#N)C(=O)CC(=O)O	CN(CC#N)C(=[OH+])CC(=O)O	886.2
cyclopropyl	CN(CC1CC1)C(=O)CC(=O)O	CN(CC1CC1)C(=[OH+])CC(=O)O	931.4
phenyl	CN(Cc1ccccc1)C(=O)CC(=O)O	CN(Cc1ccccc1)C(=[OH+])CC(=O)O	932.4
tert-butyl	CN(CC(C)(C)C)C(=O)CC(=O)O	CN(CC(C)(C)C)C(=[OH+])CC(=O)O	933.5
methoxy	COCN(C)C(=O)CC(=O)O	COCN(C)C(=[OH+])CC(=O)O	919.5
nitro	CN(C[N+](=O)[O-])C(=O)CC(=O)O	CN(C[N+](=O)[O-])C(=[OH+])CC(=O)O	879.7
H	CN(C)C(=O)CC(=O)O	CN(C)C(=[OH+])CC(=O)O	922.6
isopropyl	CC(C)CN(C)C(=O)CC(=O)O	CC(C)CN(C)C(=[OH+])CC(=O)O	931.3